# Deprotonation enthalpies of COC(=O)C1CCCC(C=O)O1 (calculated, isolated molecules, 298.15 K, ±0.02 eV)

ion formed,atom,deprotonation enthalpy (eV)
COC(=O)C1CCC[C-](C=O)O1,C,15.716
COC(=O)[C-]1CCCC(C=O)O1,C,15.873